# Reaction enthalpies from bond strengths, calculated (isolated molecules, 298.15 K, bond dissociation enthalpies in kJ/mol, from a machine-learned potential, ±2 kJ/mol)

O=[N+]([O-])c1cnc(-c2ccccc2)nc1 + OO → Oc1ccccc1 + O=[N+]([O-])c1cnc(O)nc1; broken C-C in O=[N+]([O-])c1cnc(-c2ccccc2)nc1 500.9, O-O in OO 209.5; formed C-O in Oc1ccccc1 465.9, C-O in O=[N+]([O-])c1cnc(O)nc1 502.0; ΔH 710.4 - 967.9 = -257.5 kJ/mol

O=[N+]([O-])c1cnc(C2CC2)nc1 + CCl → CC1CC1 + O=[N+]([O-])c1cnc(Cl)nc1; broken C-C in O=[N+]([O-])c1cnc(C2CC2)nc1 486.0, C-Cl in CCl 349.7; formed C-C in CC1CC1 412.3, C-Cl in O=[N+]([O-])c1cnc(Cl)nc1 391.9; ΔH 835.7 - 804.2 = 31.5 kJ/mol

O=[N+]([O-])c1cncnc1 + O → O=[N+]([O-])c1cnc(O)nc1 + [H][H]; broken C-H in O=[N+]([O-])c1cncnc1 461.0, O-H in O 496.4; formed C-O in O=[N+]([O-])c1cnc(O)nc1 502.0, H-H in [H][H] 435.4; ΔH 957.4 - 937.4 = 20.0 kJ/mol